# Dissociation curves of O/N=C/[SiH3] and COC=O, H···O, calculated (gas phase, molecules kept rigid in the shapes that they have in contact, zero with the same shapes far apart, from a machine-learned potential, ±0.1 kcal/mol)

| distance (Å) | interaction energy (kcal/mol) |
| --- | --- |
| 1.45 | -2.1 |
| 1.65 | -6.9 |
| 1.85 | -8.0 |
| 2.05 | -7.5 |
| 2.25 | -6.4 |
| 2.55 | -4.8 |
| 2.85 | -3.5 |
| 3.35 | -2.1 |
| 3.85 | -1.3 |
| 4.85 | -0.5 |
| 5.85 | -0.2 |
| 7.85 | -0.1 |